Geometry (calculated, gas phase, Å, at the energy minimum):

CC(C)[C@H]1COO1, C5H10O2:

Rotational constants (GHz): 4.972, 1.912, 1.479

17
CC(C)[C@H]1COO1
O 1.4139 -0.2047 -2.4896
H 0.0298 1.1557 1.8043
H 0.2390 1.4385 -0.7199
H -2.4604 -0.5838 0.9431
O -0.0307 -0.0943 -2.1178
H 1.2098 -0.1579 1.7514
C 1.7724 -0.0771 -1.0962
H -0.2548 -1.4177 0.1729
H 2.5723 0.6458 -0.9565
C 0.3559 0.3526 -0.7892
H -2.0783 1.0282 0.3380
C 0.1494 0.0807 1.6594
H 2.0407 -1.0452 -0.6693
H -2.2771 -0.3152 -0.7923
C -0.4082 -0.3435 0.3062
C -1.8953 -0.0374 0.1890
H -0.3784 -0.4247 2.4666

C#COC(=O)c1ncno1, C5H2N2O3:

Rotational constants (GHz): 4.969, 0.784, 0.677

12
C#COC(=O)c1ncno1
H 0.0374 1.1844 -3.6742
N 0.0395 -0.7937 -3.0406
O 0.0258 -1.3151 -1.7514
C 0.0113 -0.2623 -0.9352
C -0.0431 0.4623 3.7288
O -0.0068 0.6214 1.2180
N 0.0138 0.8856 -1.5325
C 0.0314 0.4960 -2.8478
C -0.0258 0.5024 2.5316
H -0.0589 0.4188 4.7882
O -0.0182 -1.6434 0.9965
C -0.0064 -0.5564 0.5187

NC[C@H](OC(F)F)[C@@](F)(NO)c1nnccc1O, C8H11F3N4O3:

Rotational constants (GHz): 0.735, 0.273, 0.242

29
NC[C@H](OC(F)F)[C@@](F)(NO)c1nnccc1O
C 2.0388 -2.3661 -1.9692
F -2.4810 0.6441 2.8577
C 0.6671 -1.0460 -0.5616
H 2.9876 -2.7995 -2.2483
O 1.1936 -1.7038 2.1234
C -2.2177 1.6787 2.0183
C -0.5003 1.7924 -0.7851
C 0.8862 -2.5882 -2.7031
H 0.4843 2.2458 -0.6504
O -0.9384 1.5980 1.5623
H -1.6661 0.2505 0.1511
H -2.9608 1.6845 1.2251
F -2.3095 2.7993 2.7465
H -1.6559 3.1734 -1.7522
C 1.9436 -1.5705 -0.8411
H 0.8421 -2.5975 2.1112
F 1.5385 0.6249 0.8545
H 0.9023 -3.2044 -3.5908
N -0.3948 -1.3126 -1.3174
C -0.7711 0.8331 0.3601
H -0.4950 1.2228 -1.7116
N -1.5918 2.7624 -0.8325
H -0.0770 -0.2767 2.5649
N 0.0576 -0.9081 1.7820
H 2.8212 -0.8585 0.6732
H -1.4148 3.5174 -0.1837
C 0.3724 -0.1458 0.6232
N -0.3086 -2.0841 -2.3908
O 3.0473 -1.3655 -0.1157

O=[N+]([O-])COC(=S)Cc1ccc(Cl)cc1, C9H8ClNO3S:

Rotational constants (GHz): 1.161, 0.192, 0.182

23
O=[N+]([O-])COC(=S)Cc1ccc(Cl)cc1
C -0.2484 -3.0772 -0.7556
H 1.9735 2.1576 1.6538
O 2.5352 4.4298 0.5655
C 1.6928 2.2937 0.6160
H -1.8612 1.1431 -0.2216
O 0.5061 1.6125 0.4008
C -1.1655 0.6076 -0.8685
C 0.1335 1.3635 -0.8786
C -0.4682 -1.7840 -1.2120
N 1.5112 3.7837 0.4310
H -1.5974 -0.3670 1.6442
H -1.2148 -2.6722 2.4704
C -1.2200 -1.1248 0.9709
H -0.2555 -1.5389 -2.2446
H 2.4811 2.0093 -0.0738
H 0.1259 -3.8442 -1.4171
C -1.0060 -2.4146 1.4428
C -0.5215 -3.3804 0.5718
S 0.9749 1.7816 -2.1976
Cl -0.2610 -4.9913 1.1477
C -0.9583 -0.7983 -0.3570
O 0.4030 4.2144 0.1920
H -1.5592 0.5961 -1.8804

COCC1=C[C@H]1N(C)C, C7H13NO:

Rotational constants (GHz): 2.523, 1.152, 0.924

22
COCC1=C[C@H]1N(C)C
H -1.3206 1.1700 -0.6604
C 0.9673 -0.5776 -1.5549
C -0.0556 -2.5663 -0.7180
O 0.1002 2.4693 0.1243
H 1.9773 -1.0087 -1.4745
N 0.0558 -1.1261 -0.5624
H 1.5320 -1.1695 0.9798
H -1.0926 -1.1808 2.5793
H -0.4346 -2.7986 -1.7121
H -1.9655 2.6424 0.1109
H 0.9123 -3.0763 -0.5909
C 0.5215 -0.8008 0.7654
H -0.6415 2.3536 2.0500
H 1.1146 2.2169 1.8366
H 0.5879 -0.7876 -2.5544
C 0.0381 0.4462 1.4260
H -1.1271 2.7542 -1.4524
H 1.0418 0.5004 -1.4234
C -0.4572 -0.6627 1.8856
H -0.7520 -2.9607 0.0200
C 0.1493 1.9256 1.4234
C -1.1512 2.2372 -0.4977

CC(C)C/C=C\S(C)(=O)=O, C7H14O2S:

Rotational constants (GHz): 2.312, 0.600, 0.591

24
CC(C)C/C=C\S(C)(=O)=O
C -0.9005 -0.1779 -0.0559
C -2.2296 1.7410 -0.9467
H -2.6527 2.7235 -0.7403
H -1.7369 -0.8184 -0.3533
C 1.0017 -1.2405 1.2765
H -3.0458 1.0687 -1.2121
H 0.8877 -2.3540 -1.4680
H 2.6369 -2.5214 -1.7977
H 0.3947 2.2577 -0.1884
H 1.8960 -3.4426 -0.4573
C -1.4489 1.2221 0.2531
C -0.3262 2.1816 0.6265
H 0.2153 1.8443 1.5097
H -0.7240 3.1751 0.8311
H -1.5726 1.8351 -1.8129
O 3.4906 -1.4690 0.7025
S 2.2549 -1.1671 0.0422
H -0.8945 -0.9131 2.0047
H 1.3571 -1.6865 2.1950
H -0.2085 -0.1103 -0.8935
C 1.8677 -2.5189 -1.0283
C -0.2522 -0.8037 1.1348
O 2.1244 0.0387 -0.7242
H -2.1347 1.1355 1.1025